# Electron affinities of radicals (computed, isolated molecules, 298.15 K, from a machine-learned potential, ±0.5 kcal/mol)

radical: anion | electron affinity (kcal/mol)
[NH]N1CC(CN)CC1=O: [NH-]N1CC(CN)CC1=O | 24.8
[NH]CC1CC(=O)N(N)C1: [NH-]CC1CC(=O)N(N)C1 | 27.7
NCC1[CH]C(=O)N(N)C1: NCC1[CH-]C(=O)N(N)C1 | 42.5
CSC1CCCC([O])C1: CSC1CCCC([O-])C1 | 49.8
N#CC=CC[O]: N#CC=CC[O-] | 62.0